Computed geometry and vibrations (isolated molecules, Å, at the energy minimum)

CC(=O)[C@]1(CO)C[C@H](C#N)[C@@H]1C#N, C9H10N2O2:

23
CC(=O)[C@]1(CO)C[C@H](C#N)[C@@H]1C#N C9H10N2O2
H 2.1182 0.4263 1.5673
H 0.3291 0.1044 2.9804
H 0.8917 -2.3282 -0.6616
C 0.3573 0.0811 0.3946
H -1.0685 3.2758 0.1310
H -0.7805 -1.7503 1.0093
C -0.6836 -1.0712 0.1657
C -0.2180 1.4424 0.7670
H 1.9682 -0.1439 -1.1687
H 0.2338 2.6671 -0.9177
C 0.2142 -1.5561 -1.0170
C -0.4284 -2.0139 -2.2371
O 0.7711 -0.6976 2.6775
C 1.3703 -0.3648 1.4516
O -0.3193 1.7397 1.9415
C -1.9984 -0.6118 -0.2537
N -3.0243 -0.2066 -0.6017
C 0.8888 -0.1635 -1.0368
C -0.6349 2.3890 -0.3192
H 1.8892 -1.2598 1.1065
H 0.4174 0.4793 -1.7757
N -0.9347 -2.3558 -3.2190
H -1.3588 1.9185 -0.9840

Vibrational wavenumbers, cm⁻¹: 43, 59, 100, 123, 126, 170, 182, 216, 237, 254, 280, 323, 367, 407, 452, 498, 506, 546, 587, 611, 649, 683, 710, 823, 880, 917, 950, 986, 1016, 1045, 1077, 1093, 1104, 1123, 1136, 1157, 1214, 1242, 1250, 1280, 1325, 1352, 1374, 1382, 1404, 1449, 1471, 1484, 1499, 1510, 1747, 2291, 2295, 3016, 3045, 3083, 3086, 3112, 3118, 3120, 3151, 3170, 3762
Zero-point energy: 112.5 kcal/mol
Entropy at 298.15 K (vibrations below 60 cm^-1 counted as 60): 468.9 J/(mol K)
Rotational constants (GHz): 1.200, 0.645, 0.549

CC(=O)[C@]1(CO)C[C@@H](C#N)[C@H]1C#N, C9H10N2O2:

23
CC(=O)[C@]1(CO)C[C@@H](C#N)[C@H]1C#N C9H10N2O2
C 0.6780 0.2823 1.1937
H 0.8250 -0.7601 -2.9036
H 1.6845 0.6836 1.1173
C -1.0676 1.5147 2.6608
C -0.1934 -1.5665 -0.4604
C 0.0289 -0.0950 -0.1766
H -0.0175 2.3269 1.0478
N 0.6106 -1.7349 2.8457
H 0.8594 0.9493 -3.4009
H -0.8059 -1.6772 -1.3550
C 0.4200 0.2341 -2.7135
C -0.4255 1.3706 1.3656
O 1.5285 1.5312 -1.0569
H -2.0107 0.0411 0.6292
C -1.2424 0.7042 0.2344
H -0.7386 -2.0223 0.3681
C 0.6415 -0.8100 2.1508
N -1.5986 1.6115 3.6835
C 0.7528 0.6337 -1.3041
O 1.0297 -2.2361 -0.7011
H 1.3791 -2.5377 0.1410
H -1.6787 1.3719 -0.5042
H -0.6591 0.1849 -2.8617

Vibrational wavenumbers, cm⁻¹: 41, 54, 94, 96, 128, 137, 187, 206, 216, 242, 300, 312, 349, 368, 410, 453, 501, 527, 565, 585, 626, 698, 740, 820, 843, 934, 957, 976, 1016, 1055, 1060, 1087, 1102, 1106, 1130, 1195, 1209, 1236, 1252, 1285, 1308, 1354, 1361, 1396, 1400, 1412, 1475, 1488, 1492, 1517, 1764, 2288, 2296, 3045, 3051, 3075, 3102, 3115, 3118, 3129, 3142, 3169, 3830
Zero-point energy: 112.1 kcal/mol
Entropy at 298.15 K (vibrations below 60 cm^-1 counted as 60): 476.9 J/(mol K)
Rotational constants (GHz): 1.214, 0.658, 0.510

CC(=O)[C@]1(CO)C[C@@H](C#N)[C@@H]1C#N, C9H10N2O2:

23
CC(=O)[C@]1(CO)C[C@@H](C#N)[C@@H]1C#N C9H10N2O2
H -0.3175 0.8117 -2.3453
C -0.2223 0.1162 -0.3223
C -0.4855 1.4680 0.3428
H 0.2516 3.4151 0.7543
O -1.4528 1.6147 1.0563
O 0.5807 -1.0562 -2.2164
H 1.0127 -0.9924 -3.0691
C -0.8399 -2.8216 1.3783
N 2.1693 0.3020 2.3868
C -1.4239 -0.8398 -0.1576
H 1.1088 -1.5648 0.0608
H -1.4308 -1.5896 -0.9434
H 0.4798 2.8914 -0.9286
C 1.4712 -0.2224 1.6276
H 1.5176 2.2361 0.3364
N -0.8757 -3.9674 1.5322
C 0.5764 -0.8219 0.6517
H -2.3939 -0.3701 -0.0402
H -1.1419 -0.8436 2.0087
C 0.3744 0.2500 -1.7087
C -0.7833 -1.3887 1.1389
H 1.3190 0.7976 -1.6588
C 0.5060 2.5760 0.1154

Vibrational wavenumbers, cm⁻¹: 52, 67, 93, 110, 120, 142, 181, 187, 218, 244, 263, 300, 328, 362, 430, 470, 512, 517, 543, 563, 604, 640, 721, 822, 897, 912, 976, 1002, 1035, 1044, 1062, 1084, 1120, 1141, 1149, 1153, 1214, 1249, 1252, 1290, 1300, 1313, 1346, 1396, 1401, 1456, 1472, 1480, 1487, 1522, 1765, 2287, 2294, 3005, 3044, 3057, 3106, 3106, 3117, 3121, 3169, 3181, 3863
Zero-point energy: 112.0 kcal/mol
Entropy at 298.15 K (vibrations below 60 cm^-1 counted as 60): 478.1 J/(mol K)
Rotational constants (GHz): 1.003, 0.667, 0.576

FC(F)(Cl)c1c(Cl)nc(O[C@H]2CCc3[nH]ncc3C2)nc1Cl, C12H9Cl3F2N4O:

31
FC(F)(Cl)c1c(Cl)nc(O[C@H]2CCc3[nH]ncc3C2)nc1Cl C12H9Cl3F2N4O
C 0.8567 -1.4680 2.1879
C 1.0166 -0.4162 3.2315
C 1.1702 -0.8403 0.8264
C -0.5458 0.7369 -3.8155
N -0.9696 -0.3637 -1.3896
H 1.3013 2.5389 4.5803
O 0.6769 1.0423 -0.6375
H -0.6017 0.3829 0.8484
Cl -1.9005 -1.8633 -5.7731
H 1.0717 -1.4509 5.0842
C -0.0635 0.5778 -1.6283
N 0.2183 1.1140 -2.8162
N 1.2203 0.5691 5.2454
C 0.4700 0.5052 0.6879
H 1.5201 -2.3140 2.3710
H 0.4159 2.4390 1.6234
H 2.0309 1.8283 1.2952
C -2.5465 -0.5096 -4.8292
C -1.7225 -0.7258 -2.4146
C 1.2146 1.5025 4.3003
Cl -0.0732 1.3597 -5.3446
Cl -2.7850 -2.0322 -2.0720
N 1.0979 -0.5906 4.5697
F -2.7285 0.5293 -5.6518
C 1.0899 0.9403 3.0119
C 1.0360 1.5428 1.6439
H -0.1658 -1.8537 2.1899
H 0.8479 -1.5054 0.0279
C -1.6316 -0.1508 -3.6848
F -3.7664 -0.8452 -4.3952
H 2.2456 -0.6790 0.7272

Vibrational wavenumbers, cm⁻¹: 19, 22, 37, 38, 56, 108, 126, 164, 176, 191, 203, 209, 238, 243, 281, 291, 299, 312, 370, 393, 411, 418, 442, 464, 478, 500, 506, 547, 613, 626, 657, 668, 683, 703, 709, 729, 770, 807, 839, 852, 874, 912, 926, 944, 964, 978, 1016, 1068, 1083, 1097, 1121, 1142, 1157, 1159, 1192, 1220, 1222, 1235, 1247, 1271, 1294, 1309, 1342, 1355, 1368, 1378, 1381, 1400, 1421, 1454, 1484, 1489, 1495, 1508, 1549, 1550, 1611, 1638, 3033, 3042, 3049, 3074, 3082, 3096, 3120, 3248, 3681
Zero-point energy: 132.2 kcal/mol
Entropy at 298.15 K (vibrations below 60 cm^-1 counted as 60): 592.8 J/(mol K)
Rotational constants (GHz): 0.547, 0.095, 0.086